## Calculated bond lengths and angles (isolated molecules, atoms numbered as in the SMILES, hydrogens last)

### C=Cc1ccc2cccc(C(=O)OC)c2c1

{"bond": "C1=C2", "length_angstrom": 1.337}
{"bond": "C2-C3", "length_angstrom": 1.466}
{"bond": "C3:C4", "length_angstrom": 1.419}
{"bond": "C4:C5", "length_angstrom": 1.365}
{"bond": "C5:C6", "length_angstrom": 1.419}
{"bond": "C6:C7", "length_angstrom": 1.413}
{"bond": "C7:C8", "length_angstrom": 1.370}
{"bond": "C8:C9", "length_angstrom": 1.406}
{"bond": "C9:C10", "length_angstrom": 1.380}
{"bond": "C10-C11", "length_angstrom": 1.489}
{"bond": "C11=O12", "length_angstrom": 1.208}
{"bond": "C11-O13", "length_angstrom": 1.346}
{"bond": "O13-C14", "length_angstrom": 1.431}
{"bond": "C10:C15", "length_angstrom": 1.431}
{"bond": "C15:C16", "length_angstrom": 1.419}
{"bond": "C16:C3", "length_angstrom": 1.378}
{"bond": "C15:C6", "length_angstrom": 1.421}

{"angle": "C1-C2-C3", "value_degrees": 126.5}
{"angle": "C2-C3-C4", "value_degrees": 122.1}
{"angle": "C2-C3-C16", "value_degrees": 118.6}
{"angle": "C4-C3-C16", "value_degrees": 119.3}
{"angle": "C3-C4-C5", "value_degrees": 120.3}
{"angle": "C4-C5-C6", "value_degrees": 121.2}
{"angle": "C5-C6-C7", "value_degrees": 120.5}
{"angle": "C5-C6-C15", "value_degrees": 119.3}
{"angle": "C7-C6-C15", "value_degrees": 120.2}
{"angle": "C6-C7-C8", "value_degrees": 120.7}
{"angle": "C7-C8-C9", "value_degrees": 119.7}
{"angle": "C8-C9-C10", "value_degrees": 121.3}
{"angle": "C9-C10-C11", "value_degrees": 118.3}
{"angle": "C9-C10-C15", "value_degrees": 120.1}

### CS[C@@H]1NC[C@H](NC(=O)Nc2ccnc3[nH]nnc23)CS1

{"bond": "C1-S2", "length_angstrom": 1.802}
{"bond": "S2-C3", "length_angstrom": 1.799}
{"bond": "C3-N4", "length_angstrom": 1.435}
{"bond": "N4-C5", "length_angstrom": 1.458}
{"bond": "C5-C6", "length_angstrom": 1.532}
{"bond": "C6-N7", "length_angstrom": 1.450}
{"bond": "N7-C8", "length_angstrom": 1.362}
{"bond": "C8=O9", "length_angstrom": 1.216}
{"bond": "C8-N10", "length_angstrom": 1.388}
{"bond": "N10-C11", "length_angstrom": 1.378}
{"bond": "C11:C12", "length_angstrom": 1.389}
{"bond": "C12:C13", "length_angstrom": 1.410}
{"bond": "C13:N14", "length_angstrom": 1.331}
{"bond": "N14:C15", "length_angstrom": 1.334}
{"bond": "C15:N16", "length_angstrom": 1.358}
{"bond": "N16:N17", "length_angstrom": 1.350}
{"bond": "N17:N18", "length_angstrom": 1.297}
{"bond": "N18:C19", "length_angstrom": 1.369}
{"bond": "C6-C20", "length_angstrom": 1.521}
{"bond": "C20-S21", "length_angstrom": 1.816}
{"bond": "S21-C3", "length_angstrom": 1.844}
{"bond": "C19:C11", "length_angstrom": 1.404}
{"bond": "C19:C15", "length_angstrom": 1.388}

{"angle": "C1-S2-C3", "value_degrees": 100.8}
{"angle": "S2-C3-N4", "value_degrees": 113.1}
{"angle": "S2-C3-S21", "value_degrees": 108.3}
{"angle": "N4-C3-S21", "value_degrees": 115.1}
{"angle": "C3-N4-C5", "value_degrees": 114.5}
{"angle": "N4-C5-C6", "value_degrees": 114.7}
{"angle": "C5-C6-N7", "value_degrees": 112.1}
{"angle": "C5-C6-C20", "value_degrees": 111.0}
{"angle": "N7-C6-C20", "value_degrees": 108.7}
{"angle": "C6-N7-C8", "value_degrees": 120.7}
{"angle": "N7-C8-O9", "value_degrees": 123.5}
{"angle": "N7-C8-N10", "value_degrees": 113.1}
{"angle": "O9-C8-N10", "value_degrees": 123.4}
{"angle": "C8-N10-C11", "value_degrees": 126.6}